**Computed geometry and vibrations (isolated molecules, Å, at the energy minimum)**

**O=C(N[C@H]1CCCCCSC1)c1nnn[nH]1, C9H15N5OS**

31
O=C(N[C@H]1CCCCCSC1)c1nnn[nH]1 C9H15N5OS
O -1.125 -2.687 1.567
C -0.700 -2.448 0.445
N -0.686 -1.252 -0.157
C -1.109 -0.041 0.529
C 0.016 0.491 1.425
C 1.336 0.837 0.719
C 1.594 2.335 0.545
C 0.451 3.170 -0.020
C 0.062 2.929 -1.470
S -0.627 1.305 -1.912
C -1.701 0.916 -0.505
C -0.140 -3.549 -0.379
N 0.383 -3.496 -1.582
N 0.755 -4.770 -1.874
N 0.476 -5.568 -0.895
N -0.089 -4.811 0.053
H -0.234 -1.180 -1.059
H -1.925 -0.341 1.188
H -0.362 1.351 1.983
H 0.191 -0.292 2.164
H 1.382 0.337 -0.247
H 2.163 0.433 1.305
H 1.843 2.754 1.523
H 2.480 2.471 -0.081
H 0.736 4.223 0.048
H -0.431 3.071 0.616
H -0.662 3.683 -1.777
H 0.934 3.029 -2.119
H -2.027 1.839 -0.029
H -2.584 0.446 -0.937
H -0.401 -5.186 0.933

Harmonic vibrations (cm^-1): 33, 39, 51, 84, 100, 137, 169, 179, 218, 232, 254, 282, 309, 340, 400, 404, 455, 495, 509, 607, 624, 640, 675, 691, 709, 742, 762, 797, 803, 822, 838, 880, 894, 937, 953, 1003, 1031, 1040, 1050, 1069, 1080, 1086, 1100, 1126, 1137, 1183, 1203, 1230, 1242, 1252, 1264, 1274, 1298, 1311, 1336, 1345, 1364, 1377, 1390, 1402, 1406, 1418, 1458, 1475, 1477, 1489, 1492, 1505, 1508, 1538, 1611, 1740, 3021, 3033, 3036, 3047, 3053, 3057, 3060, 3069, 3075, 3085, 3099, 3105, 3121, 3561, 3656
Zero-point energy: 6.971 eV
Entropy at 298.15 K (vibrations below 60 cm^-1 counted as 60): 513.0 J/(mol K)
Rotational constants (GHz): 0.983, 0.242, 0.228

**O=C(N[C@H]1CCCCN1)[C@H]1CCCc2cc[nH]c21, C14H21N3O**

39
O=C(N[C@H]1CCCCN1)[C@H]1CCCc2cc[nH]c21 C14H21N3O
O -1.293 -0.389 -1.659
C -0.179 0.003 -1.362
N 0.797 -0.849 -0.919
C 0.434 -2.135 -0.365
C 1.686 -2.890 0.036
C 1.336 -4.201 0.730
C 0.394 -3.945 1.900
C -0.827 -3.178 1.425
N -0.412 -1.913 0.811
C 0.223 1.465 -1.331
C -0.476 2.307 -2.394
C -0.261 3.798 -2.131
C -0.929 4.249 -0.830
C -0.648 3.266 0.264
C -0.862 3.360 1.670
C -0.486 2.160 2.220
N -0.034 1.345 1.214
C -0.142 2.015 0.018
H 1.626 -0.421 -0.539
H -0.107 -2.690 -1.140
H 2.298 -3.062 -0.849
H 2.258 -2.258 0.724
H 0.850 -4.869 0.014
H 2.244 -4.701 1.065
H 0.906 -3.358 2.665
H 0.084 -4.886 2.356
H -1.490 -2.947 2.257
H -1.388 -3.803 0.715
H -1.245 -1.433 0.480
H 1.308 1.527 -1.478
H -0.097 2.035 -3.380
H -1.540 2.068 -2.375
H 0.813 3.997 -2.072
H -0.647 4.379 -2.968
H -2.009 4.326 -0.985
H -0.582 5.246 -0.556
H -1.242 4.210 2.211
H -0.503 1.818 3.240
H 0.141 0.355 1.319

Harmonic vibrations (cm^-1): 35, 47, 57, 89, 111, 124, 161, 211, 228, 235, 252, 295, 322, 343, 360, 395, 432, 453, 484, 487, 519, 549, 583, 604, 637, 649, 676, 692, 725, 762, 810, 823, 849, 855, 876, 878, 906, 909, 920, 924, 948, 962, 981, 1017, 1042, 1075, 1077, 1085, 1093, 1107, 1125, 1145, 1152, 1170, 1173, 1177, 1190, 1209, 1224, 1251, 1260, 1282, 1290, 1295, 1305, 1315, 1335, 1351, 1367, 1373, 1378, 1381, 1390, 1393, 1406, 1428, 1454, 1481, 1490, 1490, 1492, 1497, 1500, 1504, 1507, 1514, 1526, 1536, 1637, 1754, 2959, 2990, 3004, 3019, 3021, 3025, 3030, 3040, 3048, 3066, 3084, 3087, 3090, 3092, 3096, 3100, 3241, 3269, 3479, 3556, 3600
Zero-point energy: 9.379 eV
Entropy at 298.15 K (vibrations below 60 cm^-1 counted as 60): 524.9 J/(mol K)
Rotational constants (GHz): 0.896, 0.243, 0.210

**O=C(N[C@H]1CCCCN1)N[C@]12CC[C@H]1[C@@H](Cl)COC2, C13H22ClN3O2**

41
O=C(N[C@H]1CCCCN1)N[C@]12CC[C@H]1[C@@H](Cl)COC2 C13H22ClN3O2
O -0.412 0.761 -0.192
C 0.195 -0.236 0.167
N -0.341 -1.178 1.012
C -1.762 -1.151 1.301
C -2.609 -1.671 0.149
C -4.080 -1.729 0.546
C -4.246 -2.551 1.818
C -3.351 -1.999 2.915
N -1.958 -1.996 2.469
N 1.484 -0.502 -0.233
C 2.251 0.498 -0.946
C 3.780 0.326 -0.810
C 3.921 1.830 -0.479
C 2.386 1.925 -0.327
C 1.641 2.976 -1.110
Cl 2.012 4.617 -0.479
C 1.974 2.935 -2.608
O 2.449 1.666 -3.031
C 1.790 0.589 -2.394
H 0.049 -2.107 0.972
H -2.024 -0.102 1.487
H -2.457 -1.023 -0.714
H -2.254 -2.674 -0.104
H -4.676 -2.145 -0.266
H -4.446 -0.713 0.722
H -3.968 -3.589 1.625
H -5.284 -2.541 2.153
H -3.417 -2.612 3.812
H -3.695 -0.987 3.176
H -1.365 -1.648 3.212
H 2.013 -1.130 0.346
H 4.290 -0.031 -1.702
H 4.041 -0.312 0.034
H 4.298 2.409 -1.318
H 4.496 2.073 0.410
H 2.065 1.939 0.713
H 0.577 2.837 -0.945
H 2.770 3.641 -2.833
H 1.088 3.215 -3.185
H 2.072 -0.317 -2.931
H 0.704 0.708 -2.435

Harmonic vibrations (cm^-1): 26, 32, 49, 64, 79, 98, 110, 152, 190, 198, 219, 238, 256, 266, 311, 335, 344, 355, 365, 413, 437, 453, 462, 475, 506, 532, 542, 586, 626, 705, 749, 777, 784, 798, 817, 821, 839, 867, 892, 896, 941, 948, 955, 960, 964, 984, 986, 1021, 1036, 1067, 1075, 1102, 1117, 1144, 1146, 1152, 1162, 1172, 1174, 1190, 1196, 1208, 1240, 1245, 1250, 1258, 1273, 1284, 1290, 1296, 1304, 1306, 1315, 1351, 1355, 1361, 1371, 1379, 1384, 1389, 1402, 1416, 1429, 1471, 1478, 1484, 1490, 1498, 1499, 1504, 1506, 1514, 1515, 1548, 1744, 2950, 3003, 3023, 3026, 3029, 3033, 3041, 3055, 3085, 3089, 3089, 3094, 3094, 3102, 3103, 3117, 3120, 3138, 3150, 3514, 3594, 3621
Zero-point energy: 9.707 eV
Entropy at 298.15 K (vibrations below 60 cm^-1 counted as 60): 572.9 J/(mol K)
Rotational constants (GHz): 0.716, 0.147, 0.141

**O=C(N[C@H]1CCCCN1)N[C@]12CC[C@@H]1[C@H](Cl)COC2, C13H22ClN3O2**

41
O=C(N[C@H]1CCCCN1)N[C@]12CC[C@@H]1[C@H](Cl)COC2 C13H22ClN3O2
O 0.467 -0.466 1.488
C 0.138 -0.085 0.375
N 0.183 -0.888 -0.737
C 0.434 -2.306 -0.605
C -0.821 -3.106 -0.284
C -0.511 -4.599 -0.250
C 0.154 -5.030 -1.552
C 1.373 -4.166 -1.826
N 0.982 -2.758 -1.876
N -0.308 1.195 0.118
C -0.107 2.189 1.165
C -1.185 1.950 2.254
C -2.143 2.845 1.402
C -0.854 3.497 0.879
C -0.430 4.256 -0.351
Cl -0.952 3.515 -1.903
C 1.103 4.336 -0.246
O 1.743 3.110 0.049
C 1.366 2.512 1.299
H -0.378 -0.623 -1.530
H 1.142 -2.416 0.225
H -1.219 -2.762 0.671
H -1.562 -2.898 -1.061
H -1.420 -5.172 -0.071
H 0.165 -4.805 0.586
H -0.549 -4.919 -2.379
H 0.451 -6.079 -1.505
H 2.122 -4.351 -1.041
H 1.824 -4.428 -2.782
H 1.790 -2.185 -2.089
H -0.151 1.521 -0.822
H -0.923 2.438 3.192
H -1.456 0.916 2.432
H -2.852 3.482 1.924
H -2.648 2.257 0.641
H -0.529 4.159 1.692
H -0.836 5.265 -0.378
H 1.532 4.683 -1.183
H 1.324 5.071 0.540
H 1.547 3.213 2.123
H 1.995 1.634 1.416

Harmonic vibrations (cm^-1): 21, 31, 50, 69, 98, 109, 133, 173, 180, 210, 240, 254, 274, 289, 347, 351, 358, 387, 423, 432, 453, 470, 487, 506, 520, 535, 568, 594, 632, 687, 729, 775, 788, 800, 818, 832, 839, 867, 890, 893, 908, 937, 946, 958, 965, 994, 999, 1019, 1048, 1066, 1074, 1098, 1108, 1119, 1143, 1149, 1155, 1162, 1174, 1181, 1195, 1202, 1221, 1239, 1245, 1249, 1264, 1278, 1291, 1294, 1304, 1314, 1337, 1343, 1354, 1361, 1369, 1370, 1384, 1388, 1400, 1429, 1430, 1477, 1486, 1486, 1488, 1489, 1499, 1506, 1508, 1511, 1514, 1552, 1745, 2944, 2977, 2992, 3005, 3007, 3025, 3032, 3039, 3078, 3082, 3087, 3087, 3091, 3093, 3096, 3124, 3142, 3150, 3172, 3515, 3596, 3608
Zero-point energy: 9.719 eV
Entropy at 298.15 K (vibrations below 60 cm^-1 counted as 60): 559.9 J/(mol K)
Rotational constants (GHz): 0.703, 0.162, 0.155

**O=C(N[C@H]1CCCCN1)N[C@H]1[C@H]2CCOC[C@@H]2CCN[C@H]2CC[C@@H]12, C18H32N4O2**

56
O=C(N[C@H]1CCCCN1)N[C@H]1[C@H]2CCOC[C@@H]2CCN[C@H]2CC[C@@H]12 C18H32N4O2
O 2.092 0.536 -0.652
C 0.988 0.706 -0.152
N 0.707 1.789 0.665
C 1.815 2.583 1.144
C 1.287 3.817 1.854
C 2.433 4.654 2.411
C 3.343 3.799 3.286
C 3.804 2.575 2.514
N 2.642 1.809 2.065
N -0.077 -0.122 -0.347
C -0.052 -1.170 -1.352
C -0.438 -2.529 -0.753
C 0.624 -3.026 0.223
C 0.361 -4.499 0.549
O -1.015 -4.837 0.407
C -1.828 -3.788 0.894
C -1.804 -2.570 -0.048
C -2.976 -2.540 -1.042
C -3.757 -1.233 -0.999
N -2.876 -0.076 -1.155
C -2.199 -0.034 -2.442
C -1.504 1.295 -2.779
C -0.286 0.499 -3.300
C -0.835 -0.777 -2.608
H -0.007 1.622 1.358
H 2.388 2.887 0.259
H 0.679 4.396 1.158
H 0.642 3.488 2.674
H 3.016 5.060 1.579
H 2.043 5.504 2.970
H 4.207 4.376 3.618
H 2.798 3.470 4.174
H 4.415 1.929 3.142
H 4.428 2.902 1.667
H 2.962 0.993 1.555
H -1.003 0.221 -0.132
H 0.992 -1.250 -1.661
H -0.476 -3.240 -1.585
H 0.595 -2.411 1.126
H 1.624 -2.917 -0.200
H 0.891 -5.147 -0.146
H 0.691 -4.738 1.566
H -2.835 -4.192 0.987
H -1.489 -3.500 1.896
H -1.879 -1.683 0.588
H -3.675 -3.353 -0.833
H -2.615 -2.712 -2.058
H -4.535 -1.255 -1.773
H -4.254 -1.140 -0.031
H -3.426 0.770 -1.064
H -2.872 -0.337 -3.257
H -2.017 1.951 -3.479
H -1.262 1.854 -1.875
H -0.278 0.410 -4.385
H 0.693 0.832 -2.961
H -0.889 -1.652 -3.257

Harmonic vibrations (cm^-1): 16, 28, 44, 67, 82, 84, 92, 98, 141, 153, 176, 197, 221, 228, 242, 262, 266, 275, 300, 318, 349, 350, 358, 384, 425, 435, 446, 466, 477, 515, 528, 548, 577, 600, 615, 636, 673, 714, 718, 764, 777, 787, 805, 822, 824, 847, 852, 860, 870, 893, 899, 906, 934, 944, 949, 961, 962, 977, 992, 1007, 1009, 1024, 1040, 1050, 1062, 1075, 1076, 1083, 1090, 1097, 1122, 1124, 1144, 1153, 1159, 1166, 1174, 1176, 1180, 1192, 1210, 1219, 1238, 1243, 1253, 1254, 1258, 1263, 1270, 1275, 1279, 1289, 1290, 1298, 1302, 1309, 1330, 1333, 1336, 1340, 1356, 1365, 1371, 1376, 1379, 1383, 1388, 1392, 1396, 1400, 1406, 1412, 1422, 1424, 1477, 1479, 1485, 1489, 1489, 1497, 1499, 1502, 1505, 1509, 1513, 1513, 1523, 1526, 1554, 1737, 2942, 2962, 2966, 2986, 2993, 3002, 3014, 3022, 3026, 3034, 3038, 3041, 3044, 3057, 3058, 3059, 3063, 3073, 3081, 3081, 3082, 3086, 3089, 3092, 3092, 3102, 3114, 3133, 3504, 3504, 3533, 3584
Zero-point energy: 13.809 eV
Entropy at 298.15 K (vibrations below 60 cm^-1 counted as 60): 638.3 J/(mol K)
Rotational constants (GHz): 0.365, 0.134, 0.114